## Calculated electron affinities of radicals (isolated molecules, 298.15 K, from a machine-learned potential, ±0.5 kcal/mol)

{"radical": "Cc1nnsc1C=N[O]", "anion": "Cc1nnsc1C=N[O-]", "electron_affinity_kcal_per_mol": 64.9}
{"radical": "COC(=O)[C](C)CCC(F)(F)F", "anion": "COC(=O)[C-](C)CCC(F)(F)F", "electron_affinity_kcal_per_mol": 39.3}
{"radical": "[NH]C(=O)CC(=O)C=C(O)C1CO1", "anion": "[NH-]C(=O)CC(=O)C=C(O)C1CO1", "electron_affinity_kcal_per_mol": 76.1}
{"radical": "NC(=O)[CH]C(=O)C=C(O)C1CO1", "anion": "NC(=O)[CH-]C(=O)C=C(O)C1CO1", "electron_affinity_kcal_per_mol": 72.3}
{"radical": "NC(=O)CC(=O)C=C([O])C1CO1", "anion": "NC(=O)CC(=O)C=C([O-])C1CO1", "electron_affinity_kcal_per_mol": 82.6}
{"radical": "[O]C(=O)c1cccc(C(=O)CCO)c1", "anion": "O=C([O-])c1cccc(C(=O)CCO)c1", "electron_affinity_kcal_per_mol": 92.1}
{"radical": "O=C(O)c1cccc(C(=O)[CH]CO)c1", "anion": "O=C(O)c1cccc(C(=O)[CH-]CO)c1", "electron_affinity_kcal_per_mol": 60.1}
{"radical": "[O]CCC(=O)c1cccc(C(=O)O)c1", "anion": "O=C(O)c1cccc(C(=O)CC[O-])c1", "electron_affinity_kcal_per_mol": 60.5}
{"radical": "C[Si](C)(C)C1=CC=C(c2ccccc2)[N]1", "anion": "C[Si](C)(C)c1ccc(-c2ccccc2)[n-]1", "electron_affinity_kcal_per_mol": 57.7}